Calculated conformers of OCC[C@H](c1nnsn1)C(F)F (gas phase, atoms numbered as in the SMILES, hydrogens last, from a machine-learned potential, ±0.004 eV)

conformer: shape | relative energy (eV)
1: H13-O1-C2-C3 171°; O1-C2-C3-C4 -61°; C2-C3-C4-C5 -61°; C3-C4-C5-N6 119°; C3-C4-C10-F11 -179° | 0.000
2: H13-O1-C2-C3 -180°; O1-C2-C3-C4 -178°; C2-C3-C4-C5 -62°; C3-C4-C5-N6 109°; C3-C4-C10-F11 -178° | 0.030
3: H13-O1-C2-C3 79°; O1-C2-C3-C4 -72°; C2-C3-C4-C5 68°; C3-C4-C5-N6 -81°; C3-C4-C10-F11 -55°; hydrogen bond O1-H···N6 2.10 Å | 0.030
4: H13-O1-C2-C3 -86°; O1-C2-C3-C4 53°; C2-C3-C4-C5 -179°; C3-C4-C5-N6 -71°; C3-C4-C10-F11 -70° | 0.037
5: H13-O1-C2-C3 -172°; O1-C2-C3-C4 59°; C2-C3-C4-C5 -161°; C3-C4-C5-N6 -66°; C3-C4-C10-F11 179° | 0.046